Geometry (computed, isolated molecules, Å, at the energy minimum)

11
C3H3N3O2
C 0.081 0.168 0.155
H 2.441 -1.015 1.820
O 1.034 0.349 1.099
N 1.115 -1.720 0.319
H -0.673 2.205 0.311
N -1.723 1.220 -1.092
N 0.091 -1.034 -0.333
C 1.626 -0.869 1.136
C -0.794 1.263 -0.200
O -1.915 0.058 -1.764
H -1.283 -0.625 -1.453

Structure: O/N=C\c1nnco1

14
C4H3F2N3O2
O 0.108 -0.099 -3.196
F 0.409 2.251 1.808
N 0.513 -2.057 0.999
C 0.243 -0.914 0.274
H -0.344 1.812 0.011
N -0.001 0.126 -1.831
O 0.052 -0.468 2.407
C -0.038 0.053 1.187
C -0.409 1.491 1.047
F -1.673 1.681 1.493
H -0.141 0.746 -3.577
H 0.576 -1.854 -1.671
C 0.292 -0.931 -1.177
N 0.412 -1.836 2.227

Structure: O/N=C/c1nnoc1C(F)F

12
C3H3N3O2S
H -1.884 1.305 -0.550
N -1.059 -0.624 2.626
C -0.977 0.724 -0.652
C 0.721 -0.411 0.945
H 0.884 0.027 -2.885
N -0.502 0.738 -1.839
N -1.470 -0.079 1.548
C -0.526 0.055 0.560
S 0.590 -1.024 2.527
O 1.886 -0.403 0.312
H 1.696 -0.221 -0.630
O 0.642 -0.088 -1.963

Structure: O/N=C\c1nnsc1O

10
C2H2N4OS
S -2.043 -0.718 -2.102
C -0.615 0.078 -0.422
H 2.941 -0.871 1.627
O 2.290 -0.165 1.638
N -1.623 1.008 -0.481
H 0.403 1.187 1.162
N 1.392 -0.562 0.659
N -2.501 0.697 -1.378
N -0.692 -0.946 -1.255
C 0.450 0.293 0.551

Structure: O/N=C/c1nnsn1

17
C5H5N3O4
H -2.927 0.675 -1.691
H -4.416 1.480 1.172
C -2.347 0.615 -0.777
C 2.355 -0.670 0.357
N -2.840 0.903 0.369
O 4.453 -1.287 0.452
C -0.961 0.198 -0.807
H -1.274 0.562 1.651
O -4.169 1.284 0.265
N 3.348 -1.041 -0.359
O 0.930 -0.453 -1.599
H 2.428 -0.580 1.436
H 5.123 -1.553 -0.182
N -0.357 -0.104 -1.936
C 1.089 -0.356 -0.255
C -0.084 0.055 0.302
O -0.351 0.272 1.601

Structure: O/N=C/c1noc(/C=N/O)c1O

17
C5H5N3O4
N -0.550 -3.481 -0.175
N 0.320 3.307 0.677
H 0.596 -1.361 -1.663
H 0.956 2.341 -1.039
C -0.024 0.993 0.345
C 0.465 2.282 -0.073
H 0.712 5.121 0.709
H -1.600 -2.860 1.380
N -1.030 -0.463 1.678
C 0.040 -0.210 -0.294
O 0.868 4.430 0.061
H 0.533 -3.850 -1.654
O 0.346 -3.044 -1.168
O -0.665 0.844 1.526
O 0.577 -0.405 -1.508
C -0.932 -2.535 0.593
C -0.611 -1.110 0.603

Structure: O/N=C\c1noc(/C=N/O)c1O